Conformers (calculated, isolated molecules, atoms numbered as in the SMILES, hydrogens last, machine-learned potential, ±0.4 kJ/mol):

**CN(c1ccccc1)c1ncc(O)cn1**

conformer,shape,ΔE (kJ/mol)
1,C1-N2-C3-C4 138°; C1-N2-C9-N10 172°; C11-C12-O13-H25 0°,0.0
2,C1-N2-C3-C4 -39°; C1-N2-C9-N10 172°; C11-C12-O13-H25 179°,0.0

**CC#CCC(=O)Br**

conformer,shape,ΔE (kJ/mol)
1,C3-C4-C5-O6 -1°,0.0
2,C3-C4-C5-O6 119°,2.5

**CN[C@](O)([C@H](c1nc[nH]n1)N(C)C)N1COC[C@@H](C)C1**

conformer,shape,ΔE (kJ/mol)
1,C1-N2-C3-O4 -54°; N2-C3-O4-H25 -67°; N2-C3-C5-C6 57°; C3-C5-C6-N7 34°; C3-C5-N11-C12 77°; C3 on N14 equatorial; C19 on C18 equatorial; hydrogen bond O4-H···N7 1.96 Å,0.0
2,C1-N2-C3-O4 -53°; N2-C3-O4-H25 68°; N2-C3-C5-C6 -173°; C3-C5-C6-N7 -63°; C3-C5-N11-C12 82°; C3 on N14 equatorial; C19 on C18 equatorial; hydrogen bond N2-H···N11 2.21 Å,1.0
3,C1-N2-C3-O4 -59°; N2-C3-O4-H25 -156°; N2-C3-C5-C6 -180°; C3-C5-C6-N7 -55°; C3-C5-N11-C12 -87°; C3 on N14 equatorial; C19 on C18 equatorial; hydrogen bond O4-H···N7 1.95 Å,6.5
4,C1-N2-C3-O4 25°; N2-C3-O4-H25 -174°; N2-C3-C5-C6 -177°; C3-C5-C6-N7 -48°; C3-C5-N11-C12 -158°; C3 on N14 equatorial; C19 on C18 equatorial; hydrogen bond O4-H···N7 1.96 Å,7.1
5,C1-N2-C3-O4 -53°; N2-C3-O4-H25 -162°; N2-C3-C5-C6 -159°; C3-C5-C6-N7 -60°; C3-C5-N11-C12 -175°; C3 on N14 equatorial; C19 on C18 equatorial; hydrogen bond O4-H···N7 2.13 Å,12.1

**CN[C@](O)([C@@H](c1nc[nH]n1)N(C)C)N1COC[C@H](C)C1**

conformer,shape,ΔE (kJ/mol)
1,C1-N2-C3-O4 -60°; N2-C3-O4-H25 -80°; N2-C3-C5-C6 -59°; C3-C5-C6-N7 45°; C3-C5-N11-C12 -90°; C3 on N14 equatorial; C19 on C18 equatorial; hydrogen bond N2-H···N7 2.19 Å; hydrogen bond O4-H···N11 1.97 Å,0.0
2,C1-N2-C3-O4 42°; N2-C3-O4-H25 -145°; N2-C3-C5-C6 -15°; C3-C5-C6-N7 78°; C3-C5-N11-C12 -81°; C3 on N14 axial; C19 on C18 equatorial; hydrogen bond N2-H···O16 2.13 Å; hydrogen bond O4-H···N11 1.92 Å,2.1
3,C1-N2-C3-O4 176°; N2-C3-O4-H25 170°; N2-C3-C5-C6 27°; C3-C5-C6-N7 -147°; C3-C5-N11-C12 146°; C3 on N14 axial; C19 on C18 equatorial; hydrogen bond N2-H···N10 2.27 Å; hydrogen bond O4-H···O16 2.24 Å,3.0
4,C1-N2-C3-O4 -46°; N2-C3-O4-H25 -136°; N2-C3-C5-C6 27°; C3-C5-C6-N7 -130°; C3-C5-N11-C12 82°; C3 on N14 axial; C19 on C18 equatorial; hydrogen bond N2-H···N10 2.20 Å; hydrogen bond O4-H···N11 1.87 Å,8.4
5,C1-N2-C3-O4 54°; N2-C3-O4-H25 -79°; N2-C3-C5-C6 66°; C3-C5-C6-N7 -138°; C3-C5-N11-C12 -83°; C3 on N14 axial; C19 on C18 equatorial; hydrogen bond O4-H···N10 2.01 Å,11.6

**CN[C@](O)([C@@H](c1nc[nH]n1)N(C)C)N1COC[C@@H](C)C1**

conformer,shape,ΔE (kJ/mol)
1,C1-N2-C3-O4 -44°; N2-C3-O4-H25 78°; N2-C3-C5-C6 -80°; C3-C5-C6-N7 66°; C3-C5-N11-C12 -169°; hydrogen bond N2-H···N11 2.16 Å,0.0
2,C1-N2-C3-O4 -54°; N2-C3-O4-H25 -69°; N2-C3-C5-C6 62°; C3-C5-C6-N7 40°; C3-C5-N11-C12 155°; hydrogen bond O4-H···N7 1.97 Å,2.1
3,C1-N2-C3-O4 -63°; N2-C3-O4-H25 -75°; N2-C3-C5-C6 39°; C3-C5-C6-N7 -107°; C3-C5-N11-C12 55°; C3 on N14 equatorial; C19 on C18 equatorial; hydrogen bond O4-H···N10 2.25 Å,4.3
4,C1-N2-C3-O4 -45°; N2-C3-O4-H25 -132°; N2-C3-C5-C6 -23°; C3-C5-C6-N7 -115°; C3-C5-N11-C12 157°; hydrogen bond N2-H···N10 2.26 Å; hydrogen bond O4-H···N11 1.88 Å,8.8
5,C1-N2-C3-O4 26°; N2-C3-O4-H25 -83°; N2-C3-C5-C6 -65°; C3-C5-C6-N7 -131°; C3-C5-N11-C12 141°; hydrogen bond N2-H···N10 2.23 Å; hydrogen bond O4-H···N11 2.16 Å,13.2

**CC(=N)CC(N)=O**

conformer,shape,ΔE (kJ/mol)
1,C1-C2-C4-C5 -158°; C2-C4-C5-N6 -30°; C4-C5-N6-H14 176°; hydrogen bond N6-H···N3 1.96 Å,0.0
2,C1-C2-C4-C5 75°; C2-C4-C5-N6 39°; C4-C5-N6-H14 -8°,10.7
3,C1-C2-C4-C5 157°; C2-C4-C5-N6 -119°; C4-C5-N6-H14 178°; hydrogen bond N3-H···O7 2.14 Å,12.2